Conformers (calculated, isolated molecules, atoms numbered as in the SMILES, hydrogens last, from a machine-learned potential, ±0.004 eV)

**NC(=O)n1ccc(S(N)(=O)=O)n1**

conformer: shape | energy above the lowest (eV)
- 1: H13-N1-C2-O3 5°; N1-C2-N4-C5 178°; C6-C7-S8-N9 114°; C7-S8-N9-H17 68° | 0.000
- 2: H13-N1-C2-O3 -175°; N1-C2-N4-C5 179°; C6-C7-S8-N9 -139°; C7-S8-N9-H17 65° | 0.006
- 3: H13-N1-C2-O3 -176°; N1-C2-N4-C5 -178°; C6-C7-S8-N9 -99°; C7-S8-N9-H17 -114° | 0.014

**CN[C@H]1[C@H](Cc2sncc2P(C)C)[C@H](OC(F)(F)F)CC[C@H]1NO**

- 1: C1-N2-C3-C4 163°; C3-C4-C5-C6 155°; C4-C5-C6-S7 114°; C9-C10-P11-C12 8°; C4-C14-O15-C16 139°; N2 on C3 equatorial; C5 on C4 equatorial; O15 on C14 axial; N23 on C22 axial | 0.000
- 2: C1-N2-C3-C4 154°; C3-C4-C5-C6 174°; C4-C5-C6-S7 -45°; C9-C10-P11-C12 -63°; C4-C14-O15-C16 146°; N2 on C3 equatorial; C5 on C4 equatorial; O15 on C14 axial; N23 on C22 axial | 0.022
- 3: C1-N2-C3-C4 58°; C3-C4-C5-C6 152°; C4-C5-C6-S7 114°; C9-C10-P11-C12 -60°; C4-C14-O15-C16 99°; N2 on C3 axial; C5 on C4 axial; O15 on C14 equatorial; N23 on C22 equatorial | 0.064
- 4: C1-N2-C3-C4 99°; C3-C4-C5-C6 84°; C4-C5-C6-S7 37°; C9-C10-P11-C12 64°; C4-C14-O15-C16 137°; N2 on C3 equatorial; C5 on C4 equatorial; O15 on C14 axial; N23 on C22 axial | 0.148
- 5: C1-N2-C3-C4 -53°; C3-C4-C5-C6 88°; C4-C5-C6-S7 -117°; C9-C10-P11-C12 15°; C4-C14-O15-C16 138°; N2 on C3 equatorial; C5 on C4 equatorial; O15 on C14 axial; N23 on C22 axial | 0.208

**CN[C@H]1[C@H](Cc2sncc2P(C)C)[C@H](OC(F)(F)F)CC[C@@H]1NO**

- 1: C1-N2-C3-C4 165°; C3-C4-C5-C6 55°; C4-C5-C6-S7 -130°; C9-C10-P11-C12 -121°; C4-C14-O15-C16 120°; N2 on C3 axial; C5 on C4 axial; O15 on C14 equatorial; N23 on C22 axial | 0.000
- 2: C1-N2-C3-C4 73°; C3-C4-C5-C6 148°; C4-C5-C6-S7 115°; C9-C10-P11-C12 40°; C4-C14-O15-C16 99°; N2 on C3 axial; C5 on C4 axial; O15 on C14 equatorial; N23 on C22 axial | 0.106
- 3: C1-N2-C3-C4 167°; C3-C4-C5-C6 154°; C4-C5-C6-S7 -61°; C9-C10-P11-C12 -47°; C4-C14-O15-C16 102°; N2 on C3 axial; C5 on C4 axial; O15 on C14 equatorial; N23 on C22 axial | 0.183
- 4: C1-N2-C3-C4 148°; C3-C4-C5-C6 87°; C4-C5-C6-S7 28°; C9-C10-P11-C12 8°; C4-C14-O15-C16 138°; N2 on C3 equatorial; C5 on C4 equatorial; O15 on C14 axial; N23 on C22 equatorial | 0.204
- 5: C1-N2-C3-C4 112°; C3-C4-C5-C6 -80°; C4-C5-C6-S7 74°; C9-C10-P11-C12 81°; C4-C14-O15-C16 162°; N2 on C3 equatorial; C5 on C4 equatorial; O15 on C14 axial; N23 on C22 equatorial; hydrogen bond N2-H···O24 2.07 Å | 0.209